**Isomers of C12H13NO2 (computed, gas phase, 298.15 K, from a machine-learned potential, ±0.011 eV)**

| isomer | relative enthalpy (eV) |
| --- | --- |
| COc1ccc(/C=C/C=N/C(C)=O)cc1 | 0.000 |
| COc1ccc(/C=C/C=N\C(C)=O)cc1 | 0.076 |
| COc1ccc(/C=C\C=N\C(C)=O)cc1 | 0.132 |
| COc1ccc(/C=C\C=N/C(C)=O)cc1 | 0.226 |